Computed deprotonation enthalpies of C=CC=CC=Cc1ccc(N)cc1 (gas phase, 298.15 K, machine-learned potential, ±0.6 kcal/mol)

ion formed: atom; deprotonation enthalpy (kcal/mol)
C=CC=CC=Cc1ccc([NH-])cc1: N; 353.1